Computed geometry (gas phase, Å, at the energy minimum):

36
C11H18N4O2S
H 0.94 -0.83 2.87
H -2.64 -2.56 0.18
C -1.26 -1.25 1.18
N 1.09 0.57 1.31
H -0.51 -1.59 -0.79
O 0.36 1.33 -2.35
C -0.52 -0.76 -0.06
H -4.35 -0.87 -0.28
N 2.49 0.61 -2.92
C -1.33 0.34 -0.77
C 1.88 1.74 0.96
H 1.81 2.45 1.78
N 3.37 -0.16 -2.29
H -2.24 2.46 -0.63
C 1.76 -0.18 -0.97
O -2.64 -0.13 -1.03
H -1.62 1.25 -2.68
H 4.27 -0.36 -2.69
C -2.67 -1.68 0.83
H -1.28 -0.45 1.92
C 1.46 0.61 -2.09
H 1.36 -1.40 0.66
S -1.37 1.89 0.21
H 1.48 2.22 0.07
C 0.95 -0.46 0.26
N 2.99 -0.67 -1.13
H -3.23 -1.95 1.73
H 1.56 0.76 3.33
C -3.38 -0.56 0.11
H -3.53 0.29 0.78
C -0.86 0.63 -2.21
H -0.70 -2.08 1.62
H 2.61 -0.38 2.46
H -0.80 -0.33 -2.74
H 2.94 1.50 0.80
C 1.58 -0.00 2.55

Structure: CN(C)[C@@H]1c2n[nH]nc2OC[C@@]2(S)OCCC[C@H]12

36
C11H18N4O2S
H -1.42 3.02 -3.57
N 0.31 2.03 -3.16
H 3.07 -3.09 0.80
H 0.75 -3.22 0.05
H -2.90 0.07 -1.46
C 1.81 -0.09 0.41
N -0.91 2.47 -2.91
H 0.34 -0.97 -0.78
H 3.27 1.07 1.86
S 2.03 0.65 2.09
N -1.43 2.14 -1.74
H -0.37 1.39 0.97
C -0.64 0.70 0.17
H -3.53 -0.97 -0.18
H 2.63 -2.01 2.13
C 0.34 -0.50 0.21
H 2.06 1.95 -0.26
H -3.79 0.89 1.31
H -1.05 -1.90 1.08
H 0.06 -1.19 2.24
C 2.31 0.94 -0.60
C -2.87 1.34 0.92
C 0.60 1.35 -2.07
O 2.65 -1.21 0.23
H -2.39 1.87 1.74
H -3.13 2.05 0.14
C 0.94 -2.76 1.03
H -1.96 -1.32 -0.90
C 2.38 -2.31 1.11
N -2.00 0.27 0.47
H 3.39 0.84 -0.67
C -0.48 1.40 -1.16
H 0.76 -3.53 1.79
C -0.01 -1.59 1.22
O 1.80 0.75 -1.91
C -2.63 -0.52 -0.58

Structure: CN(C)[C@@H]1c2n[nH]nc2OC[C@]2(S)OCCC[C@@H]12